**Bonds broken and formed (calculated, isolated molecules, 298.15 K, bond dissociation enthalpies in kJ/mol, ±1.7 kJ/mol)**

CSC#[N+][O-] + hydrogen, [H][H] -> C#[N+][O-] + methanethiol, CS: ΔH -39 kJ/mol
  broken: C-S in CSC#[N+][O-] 324, H-H in hydrogen, [H][H] 435
  formed: C-H in C#[N+][O-] 438, S-H in methanethiol, CS 360